## Bonds broken and formed (calculated, isolated molecules, 298.15 K, bond dissociation enthalpies in kJ/mol, from a machine-learned potential, ±2 kJ/mol)

CSc1nccc(N)n1 + hydrogen fluoride, F → Nc1ccnc(F)n1 + methanethiol, CS
Broken: C-S in CSc1nccc(N)n1 361.4, F-H in hydrogen fluoride, F 570.3
Formed: C-F in Nc1ccnc(F)n1 543.0, S-H in methanethiol, CS 360.3
ΔH = 931.7 - 903.3 = 28.4 kJ/mol

[O-][N+]#CCCl + chloromethane, CCl → CCC#[N+][O-] + chlorine, ClCl
Broken: C-Cl in [O-][N+]#CCCl 274.6, C-Cl in chloromethane, CCl 349.7
Formed: C-C in CCC#[N+][O-] 321.6, Cl-Cl in chlorine, ClCl 242.0
ΔH = 624.3 - 563.6 = 60.7 kJ/mol

Cc1ncc(CN)cn1 + chloromethane, CCl → methane, C + Cc1ncc(C(N)Cl)cn1
Broken: H-C in Cc1ncc(CN)cn1 336.8, C-Cl in chloromethane, CCl 349.7
Formed: H-C in methane, C 438.0, C-Cl in Cc1ncc(C(N)Cl)cn1 287.8
ΔH = 686.5 - 725.8 = -39.3 kJ/mol

SCCCC1CC1 + chloromethane, CCl → CC(S)CCC1CC1 + hydrogen chloride, Cl
Broken: C-H in SCCCC1CC1 392.6, C-Cl in chloromethane, CCl 349.7
Formed: C-C in CC(S)CCC1CC1 350.5, H-Cl in hydrogen chloride, Cl 431.1
ΔH = 742.3 - 781.6 = -39.3 kJ/mol